A molecule relaxed and distorted: computed positions (Å); atoms in the order of the SMILES, hydrogens last

**C=C(/C=C\C(F)(F)F)C(C)C**

6.228 eV higher:
| atom | x (Å) | y (Å) | z (Å) |
| --- | --- | --- | --- |
| C1 | -0.659 | 0.912 | 1.149 |
| C2 | 0.179 | 0.506 | 0.329 |
| C3 | 0.308 | 0.989 | -0.972 |
| C4 | -0.622 | 1.350 | -1.997 |
| C5 | -1.976 | 0.811 | -1.899 |
| F6 | -2.015 | -0.527 | -1.238 |
| F7 | -2.340 | 0.317 | -3.038 |
| F8 | -2.823 | 1.588 | -1.275 |
| C9 | 1.177 | -0.552 | 0.617 |
| C10 | 1.056 | -1.736 | 0.001 |
| C11 | 1.319 | -0.827 | 2.162 |
| H12 | -0.794 | 0.628 | 2.154 |
| H13 | -1.359 | 1.910 | 0.871 |
| H14 | 1.285 | 1.561 | -1.211 |
| H15 | -0.449 | 1.752 | -2.875 |
| H16 | 2.218 | -0.139 | 0.575 |
| H17 | 1.616 | -2.432 | 0.056 |
| H18 | -0.117 | -2.186 | -0.035 |
| H19 | 0.957 | -1.475 | -1.168 |
| H20 | 1.901 | -1.583 | 2.505 |
| H21 | 1.291 | -0.065 | 2.892 |
| H22 | 0.082 | -1.454 | 2.448 |

Relaxed:
| atom | x (Å) | y (Å) | z (Å) |
| --- | --- | --- | --- |
| C1 | -0.747 | 1.077 | 1.187 |
| C2 | 0.178 | 0.584 | 0.358 |
| C3 | 0.327 | 1.120 | -1.009 |
| C4 | -0.599 | 1.221 | -1.966 |
| C5 | -2.010 | 0.732 | -1.873 |
| F6 | -2.127 | -0.437 | -1.239 |
| F7 | -2.510 | 0.562 | -3.107 |
| F8 | -2.822 | 1.601 | -1.249 |
| C9 | 1.177 | -0.488 | 0.732 |
| C10 | 0.957 | -1.732 | -0.131 |
| C11 | 1.155 | -0.852 | 2.208 |
| H12 | -0.841 | 0.724 | 2.202 |
| H13 | -1.424 | 1.855 | 0.865 |
| H14 | 1.324 | 1.461 | -1.268 |
| H15 | -0.357 | 1.670 | -2.918 |
| H16 | 2.170 | -0.089 | 0.492 |
| H17 | 1.700 | -2.495 | 0.105 |
| H18 | -0.034 | -2.147 | 0.056 |
| H19 | 1.029 | -1.504 | -1.193 |
| H20 | 1.934 | -1.584 | 2.421 |
| H21 | 1.322 | 0.019 | 2.840 |
| H22 | 0.199 | -1.298 | 2.483 |